**Conformers, calculated (gas phase, atoms numbered as in the SMILES, hydrogens last, machine-learned potential, ±0.004 eV)**

**NC(=O)[C@H](O)C[N+](=O)[O-]**

conformer: shape | ΔE (eV)
1: H10-N1-C2-O3 -178°; N1-C2-C4-O5 -11°; C2-C4-O5-H13 172°; C2-C4-C6-N7 -171°; C4-C6-N7-O8 -10°; hydrogen bond O5-H···O8 2.13 Å | 0.000
2: H10-N1-C2-O3 -177°; N1-C2-C4-O5 -20°; C2-C4-O5-H13 -73°; C2-C4-C6-N7 61°; C4-C6-N7-O8 22°; hydrogen bond O5-H···O8 2.03 Å | 0.014
3: H10-N1-C2-O3 -1°; N1-C2-C4-O5 -170°; C2-C4-O5-H13 -8°; C2-C4-C6-N7 -73°; C4-C6-N7-O8 -23°; hydrogen bond N1-H···O8 2.15 Å; hydrogen bond O5-H···O3 1.94 Å | 0.044
4: H10-N1-C2-O3 -1°; N1-C2-C4-O5 -171°; C2-C4-O5-H13 -7°; C2-C4-C6-N7 -78°; C4-C6-N7-O8 170°; hydrogen bond N1-H···O9 2.11 Å; hydrogen bond O5-H···O3 1.93 Å | 0.044
5: H10-N1-C2-O3 -160°; N1-C2-C4-O5 -4°; C2-C4-O5-H13 84°; C2-C4-C6-N7 72°; C4-C6-N7-O8 -39° | 0.157

**NC(=O)[C@H](O)Cc1ccc(C(F)(F)F)cc1**

1: H17-N1-C2-O3 4°; N1-C2-C4-O5 -9°; C2-C4-O5-H20 -84°; C2-C4-C6-C7 70°; C4-C6-C7-C8 94° | 0.000
2: H17-N1-C2-O3 177°; N1-C2-C4-O5 2°; C2-C4-O5-H20 -177°; C2-C4-C6-C7 -176°; C4-C6-C7-C8 -97° | 0.026
3: H17-N1-C2-O3 173°; N1-C2-C4-O5 -165°; C2-C4-O5-H20 -10°; C2-C4-C6-C7 -70°; C4-C6-C7-C8 -67°; hydrogen bond O5-H···O3 1.96 Å | 0.032
4: H17-N1-C2-O3 -10°; N1-C2-C4-O5 7°; C2-C4-O5-H20 79°; C2-C4-C6-C7 58°; C4-C6-C7-C8 -94° | 0.052
5: H17-N1-C2-O3 -8°; N1-C2-C4-O5 -172°; C2-C4-O5-H20 -9°; C2-C4-C6-C7 57°; C4-C6-C7-C8 -96°; hydrogen bond O5-H···O3 1.98 Å | 0.060

**NC(=O)C[C@H](N)O**

1: H8-N1-C2-O3 -1°; N1-C2-C4-C5 -157°; C2-C4-C5-N6 62°; C4-C5-N6-H13 176°; C4-C5-O7-H15 56°; hydrogen bond O7-H···O3 2.03 Å | 0.000
2: H8-N1-C2-O3 -3°; N1-C2-C4-C5 155°; C2-C4-C5-N6 -177°; C4-C5-N6-H13 -68°; C4-C5-O7-H15 -53°; hydrogen bond O7-H···O3 1.94 Å | 0.008
3: H8-N1-C2-O3 2°; N1-C2-C4-C5 42°; C2-C4-C5-N6 -72°; C4-C5-N6-H13 -65°; C4-C5-O7-H15 -58°; hydrogen bond N1-H···N6 2.09 Å | 0.083
4: H8-N1-C2-O3 161°; N1-C2-C4-C5 69°; C2-C4-C5-N6 51°; C4-C5-N6-H13 -36°; C4-C5-O7-H15 162°; hydrogen bond N1-H···O7 2.17 Å | 0.093
5: H8-N1-C2-O3 -4°; N1-C2-C4-C5 -173°; C2-C4-C5-N6 -66°; C4-C5-N6-H13 69°; C4-C5-O7-H15 168° | 0.122

**NC(=O)C[C@H](O)C(=O)O**

1: H10-N1-C2-O3 180°; N1-C2-C4-C5 146°; C2-C4-C5-O6 -156°; C4-C5-O6-H15 -128°; C4-C5-C7-O8 123°; hydrogen bond O6-H···O8 1.95 Å; hydrogen bond O9-H···O3 1.66 Å | 0.000
2: H10-N1-C2-O3 166°; N1-C2-C4-C5 129°; C2-C4-C5-O6 59°; C4-C5-O6-H15 -33°; C4-C5-C7-O8 -41°; hydrogen bond O6-H···O3 1.85 Å; hydrogen bond O9-H···O6 1.94 Å | 0.020
3: H10-N1-C2-O3 -179°; N1-C2-C4-C5 -154°; C2-C4-C5-O6 -62°; C4-C5-O6-H15 53°; C4-C5-C7-O8 -53°; hydrogen bond O6-H···O3 1.90 Å; hydrogen bond O9-H···O6 1.89 Å | 0.040
4: H10-N1-C2-O3 178°; N1-C2-C4-C5 44°; C2-C4-C5-O6 -67°; C4-C5-O6-H15 -113°; C4-C5-C7-O8 114°; hydrogen bond N1-H···O6 2.03 Å; hydrogen bond O6-H···O8 2.03 Å | 0.121
5: H10-N1-C2-O3 5°; N1-C2-C4-C5 166°; C2-C4-C5-O6 66°; C4-C5-O6-H15 -61°; C4-C5-C7-O8 -35°; hydrogen bond O6-H···O3 2.04 Å | 0.135

**NC(=O)C[C@H](O)Oc1ccccc1**

1: H14-N1-C2-O3 170°; N1-C2-C4-C5 130°; C2-C4-C5-O6 61°; C4-C5-O6-H19 -41°; C4-C5-O7-C8 -166°; hydrogen bond O6-H···O3 1.89 Å | 0.000
2: H14-N1-C2-O3 4°; N1-C2-C4-C5 -152°; C2-C4-C5-O6 -61°; C4-C5-O6-H19 49°; C4-C5-O7-C8 -163°; hydrogen bond O6-H···O3 1.90 Å | 0.099
3: H14-N1-C2-O3 -161°; N1-C2-C4-C5 28°; C2-C4-C5-O6 53°; C4-C5-O6-H19 -54°; C4-C5-O7-C8 -162° | 0.104
4: H14-N1-C2-O3 6°; N1-C2-C4-C5 124°; C2-C4-C5-O6 62°; C4-C5-O6-H19 -40°; C4-C5-O7-C8 -74°; hydrogen bond O6-H···O3 1.91 Å | 0.119
5: H14-N1-C2-O3 -4°; N1-C2-C4-C5 -50°; C2-C4-C5-O6 -165°; C4-C5-O6-H19 -54°; C4-C5-O7-C8 -163° | 0.140